**Electron affinities of radicals (calculated, isolated molecules, 298.15 K, machine-learned potential, ±0.02 eV)**

radical: anion, electron affinity (eV)
[O]CC1COC(F)C1: [O-]CC1COC(F)C1, 2.316
[O]OC1CC(Cl)CO1: [O-]OC1CC(Cl)CO1, 1.991
[O]OC1CCCO1: [O-]OC1CCCO1, 1.508
[S]C1CC(C2CC2)CO1: [S-]C1CC(C2CC2)CO1, 2.272
[S]C1CC(Cc2ccccc2)CO1: [S-]C1CC(Cc2ccccc2)CO1, 2.396
[S]C1CC(Cl)CO1: [S-]C1CC(Cl)CO1, 2.575
[S]C1CC(c2ccccc2)CO1: [S-]C1CC(c2ccccc2)CO1, 2.451
[S]C1COC(C2CC2)C1: [S-]C1COC(C2CC2)C1, 2.369